**Acidities (computed, isolated molecules, 298.15 K, machine-learned potential, ±3 kJ/mol)**

C#Cc1cccc(C(=O)NCC(F)(F)F)c1

ion formed	atom	deprotonation enthalpy (kJ/mol)
C#Cc1cccc(C(=O)[N-]CC(F)(F)F)c1	N	1416
[C-]#Cc1cccc(C(=O)NCC(F)(F)F)c1	C	1520

C#Cc1cccc(C(=O)NCC(N)=O)c1

ion formed	atom	deprotonation enthalpy (kJ/mol)
C#Cc1cccc(C(=O)[N-]CC(N)=O)c1	N	1415
C#Cc1cccc(C(=O)NCC([NH-])=O)c1	N	1447
C#Cc1cccc(C(=O)N[CH-]C(N)=O)c1	C	1494
[C-]#Cc1cccc(C(=O)NCC(N)=O)c1	C	1516